**Calculated conformers (isolated molecules, atoms numbered as in the SMILES, hydrogens last, ±0.004 eV)**

C=C[C@@H](S/C=C/c1ccco1)[Si](C)(C)C:

conformer,shape,energy above the lowest (eV)
1,C1-C2-C3-S4 124°; C2-C3-S4-C5 -61°; C3-S4-C5-C6 -151°; C5-C6-C7-C8 -178°; C2-C3-Si12-C13 63°,0.000
2,C1-C2-C3-S4 125°; C2-C3-S4-C5 -60°; C3-S4-C5-C6 157°; C5-C6-C7-C8 178°; C2-C3-Si12-C13 -60°,0.011
3,C1-C2-C3-S4 123°; C2-C3-S4-C5 -62°; C3-S4-C5-C6 -154°; C5-C6-C7-C8 8°; C2-C3-Si12-C13 58°,0.052
4,C1-C2-C3-S4 128°; C2-C3-S4-C5 76°; C3-S4-C5-C6 144°; C5-C6-C7-C8 180°; C2-C3-Si12-C13 -48°,0.080
5,C1-C2-C3-S4 130°; C2-C3-S4-C5 -162°; C3-S4-C5-C6 -156°; C5-C6-C7-C8 180°; C2-C3-Si12-C13 66°,0.097

C=C[C@@H](S/C=C\c1ccco1)c1ccc(F)cc1:

conformer,shape,energy above the lowest (eV)
1,C1-C2-C3-S4 115°; C2-C3-S4-C5 -60°; C3-S4-C5-C6 -167°; C5-C6-C7-C8 -4°; C2-C3-C12-C13 120°,0.000
2,C1-C2-C3-S4 115°; C2-C3-S4-C5 -59°; C3-S4-C5-C6 -174°; C5-C6-C7-C8 0°; C2-C3-C12-C13 115°,0.001
3,C1-C2-C3-S4 -126°; C2-C3-S4-C5 -175°; C3-S4-C5-C6 -177°; C5-C6-C7-C8 -4°; C2-C3-C12-C13 105°,0.014
4,C1-C2-C3-S4 109°; C2-C3-S4-C5 175°; C3-S4-C5-C6 172°; C5-C6-C7-C8 2°; C2-C3-C12-C13 113°,0.025
5,C1-C2-C3-S4 116°; C2-C3-S4-C5 -62°; C3-S4-C5-C6 -177°; C5-C6-C7-C8 180°; C2-C3-C12-C13 116°,0.026

C=C[C@@H](S/C=C/c1cccs1)C(N)=O:

conformer,shape,energy above the lowest (eV)
1,C1-C2-C3-S4 109°; C2-C3-S4-C5 68°; C3-S4-C5-C6 -140°; C5-C6-C7-C8 -176°; C2-C3-C12-N13 174°,0.000
2,C1-C2-C3-S4 110°; C2-C3-S4-C5 75°; C3-S4-C5-C6 171°; C5-C6-C7-C8 -180°; C2-C3-C12-N13 169°,0.026
3,C1-C2-C3-S4 115°; C2-C3-S4-C5 175°; C3-S4-C5-C6 -150°; C5-C6-C7-C8 0°; C2-C3-C12-N13 -74°,0.035
4,C1-C2-C3-S4 110°; C2-C3-S4-C5 -67°; C3-S4-C5-C6 174°; C5-C6-C7-C8 -180°; C2-C3-C12-N13 -177°,0.038
5,C1-C2-C3-S4 14°; C2-C3-S4-C5 70°; C3-S4-C5-C6 161°; C5-C6-C7-C8 12°; C2-C3-C12-N13 -172°,0.039

C=C[C@@H](S/C=C/c1cccs1)[C@@H]1CO1:

conformer,shape,energy above the lowest (eV)
1,C1-C2-C3-S4 114°; C2-C3-S4-C5 62°; C3-S4-C5-C6 -143°; C5-C6-C7-C8 -176°; C2-C3-C12-C13 29°,0.000
2,C1-C2-C3-S4 110°; C2-C3-S4-C5 -67°; C3-S4-C5-C6 144°; C5-C6-C7-C8 175°; C2-C3-C12-C13 27°,0.015
3,C1-C2-C3-S4 119°; C2-C3-S4-C5 -57°; C3-S4-C5-C6 178°; C5-C6-C7-C8 178°; C2-C3-C12-C13 150°,0.022
4,C1-C2-C3-S4 122°; C2-C3-S4-C5 -162°; C3-S4-C5-C6 137°; C5-C6-C7-C8 176°; C2-C3-C12-C13 -89°,0.033

C=C[C@@H](S/C=C\c1cccs1)[C@@H]1CO1:

conformer,shape,energy above the lowest (eV)
1,C1-C2-C3-S4 118°; C2-C3-S4-C5 -59°; C3-S4-C5-C6 -170°; C5-C6-C7-C8 -4°; C2-C3-C12-C13 153°,0.000
2,C1-C2-C3-S4 114°; C2-C3-S4-C5 -67°; C3-S4-C5-C6 -173°; C5-C6-C7-C8 -2°; C2-C3-C12-C13 27°,0.004
3,C1-C2-C3-S4 115°; C2-C3-S4-C5 69°; C3-S4-C5-C6 -172°; C5-C6-C7-C8 -4°; C2-C3-C12-C13 32°,0.010
4,C1-C2-C3-S4 116°; C2-C3-S4-C5 -173°; C3-S4-C5-C6 -176°; C5-C6-C7-C8 0°; C2-C3-C12-C13 141°,0.042
5,C1-C2-C3-S4 -131°; C2-C3-S4-C5 -70°; C3-S4-C5-C6 164°; C5-C6-C7-C8 11°; C2-C3-C12-C13 147°,0.069

C=C[C@@H](S/C=C\c1cccs1)[C@H]1CO1:

conformer,shape,energy above the lowest (eV)
1,C1-C2-C3-S4 -116°; C2-C3-S4-C5 59°; C3-S4-C5-C6 165°; C5-C6-C7-C8 14°; C2-C3-C12-C13 -144°,0.000
2,C1-C2-C3-S4 116°; C2-C3-S4-C5 -176°; C3-S4-C5-C6 176°; C5-C6-C7-C8 5°; C2-C3-C12-C13 88°,0.015
3,C1-C2-C3-S4 -122°; C2-C3-S4-C5 -165°; C3-S4-C5-C6 175°; C5-C6-C7-C8 4°; C2-C3-C12-C13 88°,0.015
4,C1-C2-C3-S4 112°; C2-C3-S4-C5 177°; C3-S4-C5-C6 -178°; C5-C6-C7-C8 -7°; C2-C3-C12-C13 86°,0.015
5,C1-C2-C3-S4 123°; C2-C3-S4-C5 -66°; C3-S4-C5-C6 -174°; C5-C6-C7-C8 -4°; C2-C3-C12-C13 -22°,0.043